# Conformers (calculated, isolated molecules, atoms numbered as in the SMILES, hydrogens last, from a machine-learned potential, ±0.1 kcal/mol)

## C#CCC(=S)OCCN

conformer	shape	energy above the lowest (kcal/mol)
1	C2-C3-C4-S5 -131°; C3-C4-O6-C7 -178°; C4-O6-C7-C8 176°; O6-C7-C8-N9 -64°; C7-C8-N9-H17 62°	0.00
2	C2-C3-C4-S5 -128°; C3-C4-O6-C7 179°; C4-O6-C7-C8 177°; O6-C7-C8-N9 64°; C7-C8-N9-H17 175°	0.30
3	C2-C3-C4-S5 115°; C3-C4-O6-C7 172°; C4-O6-C7-C8 -85°; O6-C7-C8-N9 -60°; C7-C8-N9-H17 -179°	0.38
4	C2-C3-C4-S5 -121°; C3-C4-O6-C7 -179°; C4-O6-C7-C8 -89°; O6-C7-C8-N9 -64°; C7-C8-N9-H17 180°	1.43
5	C2-C3-C4-S5 -119°; C3-C4-O6-C7 -178°; C4-O6-C7-C8 178°; O6-C7-C8-N9 -179°; C7-C8-N9-H17 60°	1.44

## COCN1CC[C@@H]2C[C@@H](N)[C@@H]2C1

conformer	shape	energy above the lowest (kcal/mol)
1	C1-O2-C3-N4 -180°; O2-C3-N4-C5 -63°; C8-C9-N10-H26 41°	0.00
2	C1-O2-C3-N4 67°; O2-C3-N4-C5 68°; C8-C9-N10-H26 -79°	0.14
3	C1-O2-C3-N4 179°; O2-C3-N4-C5 -64°; C8-C9-N10-H26 -179°	0.27
4	C1-O2-C3-N4 -65°; O2-C3-N4-C5 171°; C8-C9-N10-H26 42°	0.48
5	C1-O2-C3-N4 180°; O2-C3-N4-C5 -63°; C8-C9-N10-H26 176°	1.32

## COCN1CC[C@@H]2C[C@@H](N)[C@H]2C1

conformer	shape	energy above the lowest (kcal/mol)
1	C1-O2-C3-N4 -180°; O2-C3-N4-C5 -66°; C8-C9-N10-H26 -73°; C3 on N4 equatorial; C8 on C7 equatorial; C9 on C11 equatorial	0.00
2	C1-O2-C3-N4 -180°; O2-C3-N4-C5 -66°; C8-C9-N10-H26 169°; C3 on N4 equatorial; C8 on C7 equatorial; C9 on C11 equatorial	0.62
3	C1-O2-C3-N4 -180°; O2-C3-N4-C5 -66°; C8-C9-N10-H26 48°; C3 on N4 equatorial; C8 on C7 equatorial; C9 on C11 equatorial	0.75
4	C1-O2-C3-N4 67°; O2-C3-N4-C5 67°; C8-C9-N10-H26 46°; C3 on N4 equatorial; C8 on C7 equatorial; C9 on C11 equatorial	1.20
5	C1-O2-C3-N4 176°; O2-C3-N4-C5 166°; C8-C9-N10-H26 -73°; C3 on N4 equatorial; C8 on C7 equatorial; C9 on C11 equatorial	2.72

## CNCc1cccc(NC(F)(F)F)c1F

conformer	shape	energy above the lowest (kcal/mol)
1	C1-N2-C3-C4 -58°; N2-C3-C4-C5 111°; C7-C8-N9-C10 29°; C8-N9-C10-F11 169°	0.00
2	C1-N2-C3-C4 58°; N2-C3-C4-C5 -110°; C7-C8-N9-C10 30°; C8-N9-C10-F11 168°	0.04
3	C1-N2-C3-C4 62°; N2-C3-C4-C5 84°; C7-C8-N9-C10 27°; C8-N9-C10-F11 169°	0.42
4	C1-N2-C3-C4 180°; N2-C3-C4-C5 20°; C7-C8-N9-C10 26°; C8-N9-C10-F11 50°	0.47
5	C1-N2-C3-C4 -178°; N2-C3-C4-C5 23°; C7-C8-N9-C10 -25°; C8-N9-C10-F11 -170°	0.48

## CP(C)C(=O)/C=C/[C@@H](O)CC(=O)O

conformer	shape	energy above the lowest (kcal/mol)
1	C1-P2-C4-O5 -113°; P2-C4-C6-C7 17°; C6-C7-C8-O9 135°; C7-C8-O9-H23 -179°; C7-C8-C10-C11 -179°; hydrogen bond O9-H···O12 2.07 Å	0.00
2	C1-P2-C4-O5 121°; P2-C4-C6-C7 170°; C6-C7-C8-O9 -1°; C7-C8-O9-H23 73°; C7-C8-C10-C11 -66°; hydrogen bond O9-H···O12 2.01 Å	0.19
3	C1-P2-C4-O5 112°; P2-C4-C6-C7 -13°; C6-C7-C8-O9 -133°; C7-C8-O9-H23 -172°; C7-C8-C10-C11 -180°; hydrogen bond O9-H···O12 2.08 Å	0.46
4	C1-P2-C4-O5 -9°; P2-C4-C6-C7 21°; C6-C7-C8-O9 -9°; C7-C8-O9-H23 -52°; C7-C8-C10-C11 -55°; hydrogen bond O13-H···O9 1.88 Å	2.58
5	C1-P2-C4-O5 46°; P2-C4-C6-C7 -179°; C6-C7-C8-O9 1°; C7-C8-O9-H23 72°; C7-C8-C10-C11 -66°; hydrogen bond O9-H···O12 2.02 Å	3.37

## Cc1cc(C(=O)C(C)(C)c2cccnc2)co1

conformer	shape	energy above the lowest (kcal/mol)
1	C3-C4-C5-O6 -8°; C4-C5-C7-C8 174°; C5-C7-C10-C11 49°	0.00
2	C3-C4-C5-O6 6°; C4-C5-C7-C8 70°; C5-C7-C10-C11 133°	0.31
3	C3-C4-C5-O6 -174°; C4-C5-C7-C8 66°; C5-C7-C10-C11 -47°	0.34